# Proton affinities of O=C(O)c1cccc(O)c1Cl, computed (isolated molecules, 298.15 K, ±2 kJ/mol)

ion formed,atom,proton affinity (kJ/mol)
OC(=[OH+])c1cccc(O)c1Cl,O,838
O=C(O)c1cccc([OH2+])c1Cl,O,729